Reaction energies, calculated (isolated molecules, 298.15 K, from a machine-learned potential, ±3 kJ/mol):

{"reaction": "Cc1cocc1F + chlorine (ClCl) = Fc1cocc1CCl + hydrogen chloride (Cl)", "reaction_enthalpy_kj_per_mol": -108}
{"reaction": "Cc1cocc1F + nitric acid (O[N+](=O)[O-]) = Cc1coc([N+](=O)[O-])c1F + water (O)", "reaction_enthalpy_kj_per_mol": -97}
{"reaction": "Fc1cnnc(S)c1 + chlorine (ClCl) = Fc1cc(S)nnc1Cl + hydrogen chloride (Cl)", "reaction_enthalpy_kj_per_mol": -112}
{"reaction": "Fc1cnnc(S)c1 + chlorine (ClCl) = Fc1cnnc(S)c1Cl + hydrogen chloride (Cl)", "reaction_enthalpy_kj_per_mol": -108}
{"reaction": "COC(=O)N1CCC(F)CC1 + water (O) = methanol (CO) + O=C(O)N1CCC(F)CC1", "reaction_enthalpy_kj_per_mol": 17}
{"reaction": "COC(=O)N1CCC(F)CC1 + chlorine (ClCl) = COC(=O)N1CCC(F)C(Cl)C1 + hydrogen chloride (Cl)", "reaction_enthalpy_kj_per_mol": -121}
{"reaction": "Fc1ccccc1Br + nitric acid (O[N+](=O)[O-]) = O=[N+]([O-])c1cccc(F)c1Br + water (O)", "reaction_enthalpy_kj_per_mol": -93}
{"reaction": "Fc1ccccc1Br + hydrogen chloride (Cl) = Fc1ccccc1Cl + hydrogen bromide (Br)", "reaction_enthalpy_kj_per_mol": 6}
{"reaction": "CC(=O)Oc1cccc(S(=O)(=O)NCC#N)c1 + nitric acid (O[N+](=O)[O-]) = CC(=O)Oc1cc([N+](=O)[O-])cc(S(=O)(=O)NCC#N)c1 + water (O)", "reaction_enthalpy_kj_per_mol": -115}
{"reaction": "CC(=O)Oc1cccc(S(=O)(=O)NCC#N)c1 + water (O) = acetic acid (CC(=O)O) + N#CCNS(=O)(=O)c1cccc(O)c1", "reaction_enthalpy_kj_per_mol": -8}
{"reaction": "ON=C(CC(F)F)c1ccncc1 + methane (C) = CCC(F)F + ON=Cc1ccncc1", "reaction_enthalpy_kj_per_mol": 20}
{"reaction": "ON=C(CC(F)F)c1ccncc1 + chlorine (ClCl) = ON=C(CC(F)F)c1ccncc1Cl + hydrogen chloride (Cl)", "reaction_enthalpy_kj_per_mol": -110}
{"reaction": "CP(C)CC(=O)SCCC(=O)O + chlorine (ClCl) = CP(C)C(Cl)C(=O)SCCC(=O)O + hydrogen chloride (Cl)", "reaction_enthalpy_kj_per_mol": -102}
{"reaction": "CP(C)CC(=O)SCCC(=O)O = CCSC(=O)CP(C)C + carbon dioxide (O=C=O)", "reaction_enthalpy_kj_per_mol": -29}
{"reaction": "CS(=O)(=O)CCC(Cl)c1ccccc1 + chlorine (ClCl) = CS(=O)(=O)CCC(Cl)c1ccccc1Cl + hydrogen chloride (Cl)", "reaction_enthalpy_kj_per_mol": -118}
{"reaction": "CS(=O)(=O)CCC(Cl)c1ccccc1 + chlorine (ClCl) = CS(=O)(=O)CCC(Cl)c1cccc(Cl)c1 + hydrogen chloride (Cl)", "reaction_enthalpy_kj_per_mol": -123}
{"reaction": "CC(C)(C)c1ccc(-c2ccc(Cl)cc2)[nH]1 + chlorine (ClCl) = CC(C)(CCl)c1ccc(-c2ccc(Cl)cc2)[nH]1 + hydrogen chloride (Cl)", "reaction_enthalpy_kj_per_mol": -123}
{"reaction": "CC(C)(C)c1ccc(-c2ccc(Cl)cc2)[nH]1 + methane (C) = isobutane (CC(C)C) + Cc1ccc(-c2ccc(Cl)cc2)[nH]1", "reaction_enthalpy_kj_per_mol": 19}
{"reaction": "O=Cc1cccc([N+](=O)[O-])n1 + hydrogen cyanide (C#N) = N#CC(O)c1cccc([N+](=O)[O-])n1", "reaction_enthalpy_kj_per_mol": -48}
{"reaction": "O=Cc1cccc([N+](=O)[O-])n1 + nitric acid (O[N+](=O)[O-]) = O=Cc1ccc([N+](=O)[O-])c([N+](=O)[O-])n1 + water (O)", "reaction_enthalpy_kj_per_mol": -73}
{"reaction": "CSc1cc(C(C)(C)C)on1 + chlorine (ClCl) = CSc1cc(C(C)(C)CCl)on1 + hydrogen chloride (Cl)", "reaction_enthalpy_kj_per_mol": -116}
{"reaction": "CSc1cc(C(C)(C)C)on1 + chlorine (ClCl) = CC(C)(C)c1cc(SCCl)no1 + hydrogen chloride (Cl)", "reaction_enthalpy_kj_per_mol": -104}
{"reaction": "OC1C(Cl)CC1C(F)F + hydrogen ([H][H]) = CC(Cl)C(O)CC(F)F", "reaction_enthalpy_kj_per_mol": -143}
{"reaction": "OC1C(Cl)CC1C(F)F = FC(F)C1=CC(Cl)C1 + water (O)", "reaction_enthalpy_kj_per_mol": 78}